**Enthalpies of isomers, computed (isolated molecules, 298.15 K, ±0.5 kcal/mol)**

C15H12N2

{"isomer": "N#CC/C=C/c1cccc(-c2ccncc2)c1", "relative_enthalpy_kcal_per_mol": 0.0}
{"isomer": "N#CC/C=C\\c1cccc(-c2ccncc2)c1", "relative_enthalpy_kcal_per_mol": 1.5}

C5H5F3N2O

{"isomer": "OCc1c[nH]c(C(F)(F)F)n1", "relative_enthalpy_kcal_per_mol": 0.0}
{"isomer": "NCc1nc(C(F)(F)F)co1", "relative_enthalpy_kcal_per_mol": 5.8}
{"isomer": "NCc1coc(C(F)(F)F)n1", "relative_enthalpy_kcal_per_mol": 11.6}
{"isomer": "NCc1cc(C(F)(F)F)no1", "relative_enthalpy_kcal_per_mol": 32.5}

C8H9NOS

{"isomer": "NC(=O)c1cscc1C1CC1", "relative_enthalpy_kcal_per_mol": 0.0}
{"isomer": "c1cc2c(cn1)SCCCO2", "relative_enthalpy_kcal_per_mol": 3.2}
{"isomer": "CC#CCC(=S)OCCC#N", "relative_enthalpy_kcal_per_mol": 44.6}

C16H20N2

{"isomer": "C[C@@H](c1cccc2cccnc12)[C@H]1CCCNC1", "relative_enthalpy_kcal_per_mol": 0.0}
{"isomer": "C[C@@H](c1cccc2cccnc12)[C@@H]1CCCNC1", "relative_enthalpy_kcal_per_mol": 0.1}

C5H4ClNO3

{"isomer": "N#CCC(=O)OC(=O)CCl", "relative_enthalpy_kcal_per_mol": 0.0}
{"isomer": "O=C(O)c1cc(CCl)on1", "relative_enthalpy_kcal_per_mol": 19.8}
{"isomer": "O=C(O)N(Cl)c1ccco1", "relative_enthalpy_kcal_per_mol": 29.1}

C6H9NO4

{"isomer": "N#CC[C@@H](O)[C@@H](O)CC(=O)O", "relative_enthalpy_kcal_per_mol": 0.0}
{"isomer": "CC[C@@H]1COC(=O)[C@H]1[N+](=O)[O-]", "relative_enthalpy_kcal_per_mol": 66.4}